Reaction thermochemistry (calculated, isolated molecules, 298.15 K, from a machine-learned potential, ±0.9 kcal/mol):

reaction: type; ΔH (kcal/mol); ΔG (kcal/mol); log10 K
- CC(=O)Nc1cc(S)cc(Br)c1 + ClCl = O=C(CCl)Nc1cc(S)cc(Br)c1 + Cl: chlorination of a saturated carbon; -26.7; -25.4; 18.6
- CC(=O)Nc1cc(S)cc(Br)c1 + O = CC(=O)O + Nc1cc(S)cc(Br)c1: hydrolysis of the C(=O)-N bond; 1.2; -0.4; 0.3
- CC(=O)Nc1cc(S)cc(Br)c1 + Cl = CC(=O)Nc1cc(S)cc(Cl)c1 + Br: exchange of bromine for chlorine; 1.1; 1.1; -0.8
- CC(=O)Nc1cc(S)cc(Br)c1 + ClCl = CC(=O)Nc1cc(S)cc(Br)c1Cl + Cl: chlorination of the aromatic ring; -27.8; -27.0; 19.8
- CC(=O)Nc1cc(S)cc(Br)c1 + O[N+](=O)[O-] = CC(=O)Nc1cc(Br)cc(S)c1[N+](=O)[O-] + O: nitration of the aromatic ring with nitric acid; -25.2; -23.0; 16.9
- CC(=O)Nc1cc(S)cc(Br)c1 + ClCl = CC(=O)Nc1cc(S)c(Cl)c(Br)c1 + Cl: chlorination of the aromatic ring; -26.4; -25.7; 18.8
- CC(=O)Nc1cc(S)cc(Br)c1 + O[N+](=O)[O-] = CC(=O)Nc1cc(S)cc(Br)c1[N+](=O)[O-] + O: nitration of the aromatic ring with nitric acid; -23.7; -21.7; 15.9
- CC(=O)Nc1cc(S)cc(Br)c1 + C = CC + O=CNc1cc(S)cc(Br)c1: exchange of groups with methane; 8.9; 8.8; -6.5
- CC(=O)Nc1cc(S)cc(CN)c1 + O[N+](=O)[O-] = CC(=O)Nc1cc(CN)cc(S)c1[N+](=O)[O-] + O: nitration of the aromatic ring with nitric acid; -26.5; -24.3; 17.8
- CC(=O)Nc1cc(S)cc(CN)c1 + ClCl = CC(=O)Nc1cc(S)c(Cl)c(CN)c1 + Cl: chlorination of the aromatic ring; -28.8; -28.0; 20.5
- CC(=O)Nc1cc(S)cc(CN)c1 + O[N+](=O)[O-] = CC(=O)Nc1cc(S)cc(CN)c1[N+](=O)[O-] + O: nitration of the aromatic ring with nitric acid; -28.4; -25.7; 18.9
- CC(=O)Nc1cc(S)cc(CN)c1 + ClCl = CC(=O)Nc1cc(S)cc(C(N)Cl)c1 + Cl: chlorination of a saturated carbon; -33.4; -32.2; 23.6
- CC(=O)Nc1cc(S)cc(CN)c1 + O = CC(=O)O + NCc1cc(N)cc(S)c1: hydrolysis of the C(=O)-N bond; 1.9; 0.4; -0.3
- CC(=O)Nc1cc(S)cc(CN)c1 + ClCl = NCc1cc(S)cc(NC(=O)CCl)c1 + Cl: chlorination of a saturated carbon; -27.0; -25.7; 18.8
- CC(=O)Nc1cc(S)cc(CN)c1 + C = CC(=O)Nc1cc(C)cc(S)c1 + CN: exchange of groups with methane; 4.4; 1.9; -1.4
- CC(=O)Nc1cc(S)cc(CN)c1 + ClCl = CC(=O)Nc1cc(CN)cc(S)c1Cl + Cl: chlorination of the aromatic ring; -29.2; -28.6; 21.0
- CC(=O)Nc1cc([N+](=O)[O-])cc(C(C)(C)C)c1 + ClCl = CC(=O)Nc1cc([N+](=O)[O-])c(Cl)c(C(C)(C)C)c1 + Cl: chlorination of the aromatic ring; -17.2; -16.7; 12.2
- CC(=O)Nc1cc([N+](=O)[O-])cc(C(C)(C)C)c1 + O = CC(=O)O + CC(C)(C)c1cc(N)cc([N+](=O)[O-])c1: hydrolysis of the C(=O)-N bond; 1.4; 0.0; -0.0
- CC(=O)Nc1cc([N+](=O)[O-])cc(C(C)(C)C)c1 + 3 [H][H] = CC(=O)Nc1cc(N)cc(C(C)(C)C)c1 + 2 O: reduction of the nitro group with hydrogen; -108.8; -105.5; 77.4
- CC(=O)Nc1cc([N+](=O)[O-])cc(C(C)(C)C)c1 + ClCl = CC(=O)Nc1cc(C(C)(C)C)cc([N+](=O)[O-])c1Cl + Cl: chlorination of the aromatic ring; -22.9; -22.3; 16.4
- CC(=O)Nc1cc([N+](=O)[O-])cc(C(C)(C)C)c1 + ClCl = CC(C)(C)c1cc(NC(=O)CCl)cc([N+](=O)[O-])c1 + Cl: chlorination of a saturated carbon; -26.6; -25.3; 18.5
- CC(=O)Nc1cc([N+](=O)[O-])cc(C(C)(C)C)c1 + C = CC(=O)Nc1cc(C)cc([N+](=O)[O-])c1 + CC(C)C: exchange of groups with methane; 3.8; 0.8; -0.6
- CC(=O)Nc1cc([N+](=O)[O-])cc(C(C)(C)C)c1 + O[N+](=O)[O-] = CC(=O)Nc1cc([N+](=O)[O-])c([N+](=O)[O-])c(C(C)(C)C)c1 + O: nitration of the aromatic ring with nitric acid; -15.0; -12.9; 9.5
- CC(=O)Nc1cc([N+](=O)[O-])cc(C(C)(C)C)c1 + O[N+](=O)[O-] = CC(=O)Nc1cc(C(C)(C)C)cc([N+](=O)[O-])c1[N+](=O)[O-] + O: nitration of the aromatic ring with nitric acid; -20.4; -18.5; 13.6
- CC(=O)Oc1cc(C#N)cc(S(C)(=O)=O)c1 + ClCl = CC(=O)Oc1cc(C#N)cc(S(=O)(=O)CCl)c1 + Cl: chlorination of a saturated carbon; -22.7; -21.8; 16.0
- CC(=O)Oc1cc(C#N)cc(S(C)(=O)=O)c1 + ClCl = CC(=O)Oc1cc(C#N)cc(S(C)(=O)=O)c1Cl + Cl: chlorination of the aromatic ring; -24.0; -23.0; 16.9
- CC(=O)Oc1cc(C#N)cc(S(C)(=O)=O)c1 + O[N+](=O)[O-] = CC(=O)Oc1cc(C#N)c([N+](=O)[O-])c(S(C)(=O)=O)c1 + O: nitration of the aromatic ring with nitric acid; -17.8; -16.0; 11.8
- CC(=O)Oc1cc(C#N)cc(S(C)(=O)=O)c1 + ClCl = CS(=O)(=O)c1cc(C#N)cc(OC(=O)CCl)c1 + Cl: chlorination of a saturated carbon; -21.5; -20.3; 14.9
- CC(=O)Oc1cc(C#N)cc(S(C)(=O)=O)c1 + O = CC(=O)Oc1cc(C(N)=O)cc(S(C)(=O)=O)c1: addition of water to the C≡N bond; -20.0; -8.6; 6.3
- CC(=O)Oc1cc(C#N)cc(S(C)(=O)=O)c1 + C = C#N + CC(=O)Oc1cc(C)cc(S(C)(=O)=O)c1: exchange of groups with methane; 5.8; 4.7; -3.4
- CC(=O)Oc1cc(C#N)cc(S(C)(=O)=O)c1 + O = CC(=O)O + CS(=O)(=O)c1cc(O)cc(C#N)c1: hydrolysis of the C(=O)-O bond; -2.4; -3.7; 2.7
- CC(=O)Oc1cc(C#N)cc(S(C)(=O)=O)c1 + ClCl = CC(=O)Oc1cc(S(C)(=O)=O)cc(C#N)c1Cl + Cl: chlorination of the aromatic ring; -25.8; -25.1; 18.4
- CC(=O)Oc1cc(C#N)cc([N+](=O)[O-])c1 + O = CC(=O)O + N#Cc1cc(O)cc([N+](=O)[O-])c1: hydrolysis of the C(=O)-O bond; -3.3; -4.5; 3.3
- CC(=O)Oc1cc(C#N)cc([N+](=O)[O-])c1 + ClCl = N#Cc1cc(OC(=O)CCl)cc([N+](=O)[O-])c1 + Cl: chlorination of a saturated carbon; -21.8; -20.5; 15.0
- CC(=O)Oc1cc(C#N)cc([N+](=O)[O-])c1 + 3 [H][H] = CC(=O)Oc1cc(N)cc(C#N)c1 + 2 O: reduction of the nitro group with hydrogen; -113.9; -110.6; 81.1
- CC(=O)Oc1cc(C#N)cc([N+](=O)[O-])c1 + ClCl = CC(=O)Oc1cc(C#N)cc([N+](=O)[O-])c1Cl + Cl: chlorination of the aromatic ring; -21.1; -20.5; 15.0
- CC(=O)Oc1cc(C#N)cc([N+](=O)[O-])c1 + O[N+](=O)[O-] = CC(=O)Oc1cc(C#N)c([N+](=O)[O-])c([N+](=O)[O-])c1 + O: nitration of the aromatic ring with nitric acid; -14.3; -12.7; 9.3
- CC(=O)Oc1cc(C#N)cc([N+](=O)[O-])c1 + C = CC + N#Cc1cc(OC=O)cc([N+](=O)[O-])c1: exchange of groups with methane; 11.0; 10.8; -7.9
- CC(=O)Oc1cc(C#N)cc([N+](=O)[O-])c1 + ClCl = CC(=O)Oc1cc(C#N)c(Cl)c([N+](=O)[O-])c1 + Cl: chlorination of the aromatic ring; -20.3; -19.7; 14.5
- CC(=O)Oc1cc(C#N)cc([N+](=O)[O-])c1 + O = CC(=O)Oc1cc(C(N)=O)cc([N+](=O)[O-])c1: addition of water to the C≡N bond; -20.3; -8.9; 6.5
- CC(=O)Oc1cc(C(C)=O)cc(C2CC2)c1 + C#N = CC(=O)Oc1cc(C2CC2)cc(C(C)(O)C#N)c1: addition of hydrogen cyanide to the carbonyl group; -7.6; 4.0; -2.9
- CC(=O)Oc1cc(C(C)=O)cc(C2CC2)c1 + CO = COC(C)(O)c1cc(OC(C)=O)cc(C2CC2)c1: addition of methanol to the carbonyl group; -7.2; 6.1; -4.5
- CC(=O)Oc1cc(C(C)=O)cc(C2CC2)c1 + ClCl = CC(=O)c1cc(OC(=O)CCl)cc(C2CC2)c1 + Cl: chlorination of a saturated carbon; -22.7; -21.7; 15.9
- CC(=O)Oc1cc(C(C)=O)cc(C2CC2)c1 + ClCl = CC(=O)Oc1cc(C(C)=O)cc(C2CC2)c1Cl + Cl: chlorination of the aromatic ring; -27.8; -27.1; 19.9
- CC(=O)Oc1cc(C(C)=O)cc(C2CC2)c1 + O[N+](=O)[O-] = CC(=O)Oc1cc(C(C)=O)cc(C2CC2)c1[N+](=O)[O-] + O: nitration of the aromatic ring with nitric acid; -24.5; -22.9; 16.8
- CC(=O)Oc1cc(C(C)=O)cc(C2CC2)c1 + ClCl = CC(=O)Oc1cc(C(=O)CCl)cc(C2CC2)c1 + Cl: chlorination of a saturated carbon; -24.1; -23.2; 17.0
- CC(=O)Oc1cc(C(C)=O)cc(C2CC2)c1 + O = CC(=O)Oc1cc(C2CC2)cc(C(C)(O)O)c1: hydration of the carbonyl group; -3.1; 8.8; -6.5
- CC(=O)Oc1cc(C(C)=O)cc(C2CC2)c1 + CN = CN=C(C)c1cc(OC(C)=O)cc(C2CC2)c1 + O: imine formation with methylamine; 0.2; 1.4; -1.1
- CC(=O)Oc1cc(C)cc(C(C)=O)c1 + ClCl = CC(=O)Oc1cc(CCl)cc(C(C)=O)c1 + Cl: chlorination of a saturated carbon; -26.7; -25.6; 18.8
- CC(=O)Oc1cc(C)cc(C(C)=O)c1 + CN = CN=C(C)c1cc(C)cc(OC(C)=O)c1 + O: imine formation with methylamine; 0.2; 1.4; -1.0
- CC(=O)Oc1cc(C)cc(C(C)=O)c1 + ClCl = CC(=O)Oc1cc(C)cc(C(C)=O)c1Cl + Cl: chlorination of the aromatic ring; -24.2; -23.5; 17.2
- CC(=O)Oc1cc(C)cc(C(C)=O)c1 + O[N+](=O)[O-] = CC(=O)Oc1cc(C(C)=O)cc(C)c1[N+](=O)[O-] + O: nitration of the aromatic ring with nitric acid; -25.2; -22.9; 16.8
- CC(=O)Oc1cc(C)cc(C(C)=O)c1 + ClCl = CC(=O)Oc1cc(C)c(Cl)c(C(C)=O)c1 + Cl: chlorination of the aromatic ring; -25.2; -23.9; 17.5
- CC(=O)Oc1cc(C)cc(C(C)=O)c1 + C = CC(=O)Oc1cc(C)cc(C)c1 + CC=O: exchange of groups with methane; 10.2; 7.1; -5.2
- CC(=O)Oc1cc(C)cc(C(C)=O)c1 + NO = CC(=O)Oc1cc(C)cc(C(C)=NO)c1 + O: oxime formation; -10.0; -8.7; 6.4
- CC(=O)Oc1cc(C)cc(C(C)=O)c1 + O = CC(=O)Oc1cc(C)cc(C(C)(O)O)c1: hydration of the carbonyl group; -3.2; 8.6; -6.3
- CC(=O)Oc1cc(C)cc(S(C)(=O)=O)c1 + O[N+](=O)[O-] = CC(=O)Oc1cc(S(C)(=O)=O)cc(C)c1[N+](=O)[O-] + O: nitration of the aromatic ring with nitric acid; -24.2; -22.0; 16.2
- CC(=O)Oc1cc(C)cc(S(C)(=O)=O)c1 + ClCl = CC(=O)Oc1cc(C)c(Cl)c(S(C)(=O)=O)c1 + Cl: chlorination of the aromatic ring; -25.4; -23.9; 17.5
- CC(=O)Oc1cc(C)cc(S(C)(=O)=O)c1 + O[N+](=O)[O-] = CC(=O)Oc1cc(C)c([N+](=O)[O-])c(S(C)(=O)=O)c1 + O: nitration of the aromatic ring with nitric acid; -22.7; -20.3; 14.9
- CC(=O)Oc1cc(C)cc(S(C)(=O)=O)c1 + ClCl = CC(=O)Oc1cc(S(C)(=O)=O)cc(C)c1Cl + Cl: chlorination of the aromatic ring; -28.6; -27.2; 19.9
- CC(=O)Oc1cc(C)cc(S(C)(=O)=O)c1 + O = CC(=O)O + Cc1cc(O)cc(S(C)(=O)=O)c1: hydrolysis of the C(=O)-O bond; -2.2; -3.4; 2.5
- CC(=O)Oc1cc(C)cc(S(C)(=O)=O)c1 + ClCl = CC(=O)Oc1cc(C)cc(S(=O)(=O)CCl)c1 + Cl: chlorination of a saturated carbon; -23.2; -22.3; 16.3
- CC(=O)Oc1cc(C)cc(S(C)(=O)=O)c1 + C = CC + Cc1cc(OC=O)cc(S(C)(=O)=O)c1: exchange of groups with methane; 10.5; 10.3; -7.6
- CC(=O)Oc1cc(C)cc(S(C)(=O)=O)c1 + ClCl = Cc1cc(OC(=O)CCl)cc(S(C)(=O)=O)c1 + Cl: chlorination of a saturated carbon; -22.4; -21.3; 15.6